**Computed bond lengths and angles (isolated molecules, atoms numbered as in the SMILES, hydrogens last)**

C=CCS/C=C\c1ccc(N)cc1

bond	length (Å)
C1=C2	1.333
C2-C3	1.490
C3-S4	1.819
S4-C5	1.747
C5=C6	1.344
C6-C7	1.460
C7:C8	1.401
C8:C9	1.384
C9:C10	1.397
C10-N11	1.396
C10:C12	1.395
C12:C13	1.387
C13:C7	1.400

angle	value (degrees)
C1-C2-C3	123.5
C2-C3-S4	112.7
C3-S4-C5	99.1
S4-C5-C6	127.5
C5-C6-C7	129.8
C6-C7-C8	118.5
C6-C7-C13	124.3
C8-C7-C13	117.2
C7-C8-C9	121.8
C8-C9-C10	120.3
C9-C10-N11	120.7
C9-C10-C12	118.5
N11-C10-C12	120.8
C10-C12-C13	120.9

O=[N+]([O-])c1ccc([C@H](O)c2cncnc2)cc1

bond	length (Å)
O1=N2	1.222
N2-O3	1.222
N2-C4	1.468
C4:C5	1.388
C5:C6	1.385
C6:C7	1.396
C7-C8	1.512
C8-O9	1.418
C8-C10	1.509
C10:C11	1.386
C11:N12	1.336
N12:C13	1.330
C13:N14	1.337
N14:C15	1.330
C7:C16	1.391
C16:C17	1.391
C17:C4	1.384
C15:C10	1.394

angle	value (degrees)
O1-N2-O3	124.8
O1-N2-C4	117.6
O3-N2-C4	117.5
N2-C4-C5	118.8
N2-C4-C17	118.9
C5-C4-C17	122.3
C4-C5-C6	118.3
C5-C6-C7	120.7
C6-C7-C8	118.8
C6-C7-C16	119.7
C8-C7-C16	121.5
C7-C8-O9	108.2
C7-C8-C10	111.2
O9-C8-C10	111.3

O=C(O[C@H]1CCC[C@H]2CNCC[C@H]21)c1nccs1

bond	length (Å)
O1=C2	1.209
C2-O3	1.326
O3-C4	1.449
C4-C5	1.517
C5-C6	1.526
C6-C7	1.525
C7-C8	1.528
C8-C9	1.525
C9-N10	1.457
N10-C11	1.458
C11-C12	1.520
C12-C13	1.529
C2-C14	1.484
C14:N15	1.304
N15:C16	1.366
C16:C17	1.368
C17:S18	1.704
C13-C4	1.521
S18:C14	1.722
C13-C8	1.538

angle	value (degrees)
O1-C2-O3	126.1
O1-C2-C14	121.9
O3-C2-C14	112.0
C2-O3-C4	116.3
O3-C4-C5	110.3
O3-C4-C13	106.7
C5-C4-C13	113.3
C4-C5-C6	109.4
C5-C6-C7	111.2
C6-C7-C8	111.4
C7-C8-C9	112.3
C7-C8-C13	111.8
C9-C8-C13	109.3
C8-C9-N10	110.2

CP(C)c1cc(C(=O)O)c2c(S(N)(=O)=O)cccc2c1

bond	length (Å)
C1-P2	1.840
P2-C3	1.832
P2-C4	1.825
C4:C5	1.417
C5:C6	1.374
C6-C7	1.487
C7=O8	1.211
C7-O9	1.335
C6:C10	1.434
C10:C11	1.432
C11-S12	1.787
S12-N13	1.624
S12=O14	1.426
S12=O15	1.427
C11:C16	1.378
C16:C17	1.404
C17:C18	1.367
C18:C19	1.415
C19:C20	1.420
C20:C4	1.370
C19:C10	1.425

angle	value (degrees)
C1-P2-C3	99.3
C1-P2-C4	98.5
C3-P2-C4	101.3
P2-C4-C5	117.3
P2-C4-C20	125.3
C5-C4-C20	117.2
C4-C5-C6	122.8
C5-C6-C7	114.5
C5-C6-C10	120.7
C7-C6-C10	123.9
C6-C7-O8	123.9
C6-C7-O9	113.2
O8-C7-O9	122.5
C6-C10-C11	127.4

C[C@H]1CCC[C@H](C(C)(C)C)O1

bond	length (Å)
C1-C2	1.522
C2-C3	1.525
C3-C4	1.523
C4-C5	1.525
C5-C6	1.523
C6-C7	1.536
C7-C8	1.527
C7-C9	1.529
C7-C10	1.528
C6-O11	1.424
O11-C2	1.427

angle	value (degrees)
C1-C2-C3	113.3
C1-C2-O11	111.9
C3-C2-O11	110.6
C2-C3-C4	111.2
C3-C4-C5	109.8
C4-C5-C6	110.1
C5-C6-C7	115.7
C5-C6-O11	110.1
C7-C6-O11	107.0
C6-C7-C8	111.5
C6-C7-C9	108.4
C6-C7-C10	109.4
C8-C7-C9	109.1
C8-C7-C10	109.7

C[C@H]1CCC[C@@H](C(C)(C)C)O1

bond	length (Å)
C1-C2	1.510
C2-C3	1.520
C3-C4	1.523
C4-C5	1.526
C5-C6	1.523
C6-C7	1.536
C7-C8	1.527
C7-C9	1.529
C7-C10	1.528
C6-O11	1.423
O11-C2	1.421

angle	value (degrees)
C1-C2-C3	113.1
C1-C2-O11	106.8
C3-C2-O11	110.4
C2-C3-C4	110.2
C3-C4-C5	110.2
C4-C5-C6	110.1
C5-C6-C7	115.9
C5-C6-O11	109.9
C7-C6-O11	107.4
C6-C7-C8	111.3
C6-C7-C9	108.4
C6-C7-C10	109.5
C8-C7-C9	109.1
C8-C7-C10	109.7